# Computed bond lengths and angles (gas phase, atoms numbered as in the SMILES, hydrogens last)

## C#CN(C#C)C(=O)[C@H]1S[C@H]1Nc1scc2cccnc12

bond: length (Å)
- C1#C2: 1.202
- C2-N3: 1.359
- N3-C4: 1.361
- C4#C5: 1.201
- N3-C6: 1.410
- C6=O7: 1.205
- C6-C8: 1.493
- C8-S9: 1.824
- S9-C10: 1.888
- C10-N11: 1.387
- N11-C12: 1.378
- C12:S13: 1.710
- S13:C14: 1.711
- C14:C15: 1.379
- C15:C16: 1.425
- C16:C17: 1.362
- C17:C18: 1.433
- C18:N19: 1.306
- N19:C20: 1.367
- C10-C8: 1.473
- C20:C12: 1.388
- C20:C15: 1.435

angle: value (degrees)
- C1-C2-N3: 179.8
- C2-N3-C4: 118.8
- C2-N3-C6: 122.4
- C4-N3-C6: 118.7
- N3-C4-C5: 179.6
- N3-C6-O7: 120.1
- N3-C6-C8: 113.9
- O7-C6-C8: 126.0
- C6-C8-S9: 114.3
- C6-C8-C10: 120.0
- S9-C8-C10: 68.9
- C8-S9-C10: 46.7
- S9-C10-N11: 121.8
- S9-C10-C8: 64.3

## C#CN(C#C)C(=O)[C@H]1S[C@@H]1Nc1scc2cccnc12

bond: length (Å)
- C1#C2: 1.201
- C2-N3: 1.361
- N3-C4: 1.358
- C4#C5: 1.202
- N3-C6: 1.412
- C6=O7: 1.201
- C6-C8: 1.496
- C8-S9: 1.823
- S9-C10: 1.867
- C10-N11: 1.400
- N11-C12: 1.384
- C12:S13: 1.706
- S13:C14: 1.713
- C14:C15: 1.378
- C15:C16: 1.425
- C16:C17: 1.362
- C17:C18: 1.433
- C18:N19: 1.306
- N19:C20: 1.368
- C10-C8: 1.466
- C20:C12: 1.386
- C20:C15: 1.434

angle: value (degrees)
- C1-C2-N3: 179.3
- C2-N3-C4: 118.8
- C2-N3-C6: 118.9
- C4-N3-C6: 122.2
- N3-C4-C5: 179.7
- N3-C6-O7: 120.9
- N3-C6-C8: 114.3
- O7-C6-C8: 124.8
- C6-C8-S9: 114.6
- C6-C8-C10: 116.8
- S9-C8-C10: 68.2
- C8-S9-C10: 46.8
- S9-C10-N11: 120.6
- S9-C10-C8: 65.0

## C#CN(C(=O)C#Cc1nnno1)c1ncc[nH]1

bond: length (Å)
- C1#C2: 1.200
- C2-N3: 1.361
- N3-C4: 1.380
- C4=O5: 1.215
- C4-C6: 1.451
- C6#C7: 1.205
- C7-C8: 1.413
- C8:N9: 1.300
- N9:N10: 1.376
- N10:N11: 1.249
- N11:O12: 1.416
- N3-C13: 1.413
- C13:N14: 1.303
- N14:C15: 1.379
- C15:C16: 1.365
- C16:N17: 1.377
- O12:C8: 1.329
- N17:C13: 1.352

angle: value (degrees)
- C1-C2-N3: 178.5
- C2-N3-C4: 120.4
- C2-N3-C13: 117.7
- C4-N3-C13: 121.9
- N3-C4-O5: 123.8
- N3-C4-C6: 114.6
- O5-C4-C6: 121.6
- C4-C6-C7: 175.1
- C6-C7-C8: 178.0
- C7-C8-N9: 127.0
- C7-C8-O12: 119.6
- N9-C8-O12: 113.4
- C8-N9-N10: 103.5
- N9-N10-N11: 112.3

## C#CN(C(=O)Nc1cnc(OCC)s1)C(F)(F)c1nnc(Cl)o1

bond: length (Å)
- C1#C2: 1.203
- C2-N3: 1.350
- N3-C4: 1.413
- C4=O5: 1.213
- C4-N6: 1.348
- N6-C7: 1.398
- C7:C8: 1.356
- C8:N9: 1.382
- N9:C10: 1.291
- C10-O11: 1.332
- O11-C12: 1.440
- C12-C13: 1.506
- C10:S14: 1.741
- N3-C15: 1.438
- C15-F16: 1.343
- C15-F17: 1.340
- C15-C18: 1.503
- C18:N19: 1.284
- N19:N20: 1.400
- N20:C21: 1.288
- C21-Cl22: 1.678
- C21:O23: 1.352
- S14:C7: 1.736
- O23:C18: 1.348

angle: value (degrees)
- C1-C2-N3: 176.8
- C2-N3-C4: 122.4
- C2-N3-C15: 120.1
- C4-N3-C15: 117.1
- N3-C4-O5: 120.5
- N3-C4-N6: 114.1
- O5-C4-N6: 125.4
- C4-N6-C7: 123.7
- N6-C7-C8: 125.5
- N6-C7-S14: 123.6
- C8-C7-S14: 110.9
- C7-C8-N9: 115.6
- C8-N9-C10: 109.3
- N9-C10-O11: 126.0

## C#CN(C(=O)Nc1conn1)[C@H]1CNC[C@H](F)[C@]1(F)OC

bond: length (Å)
- C1#C2: 1.206
- C2-N3: 1.348
- N3-C4: 1.399
- C4=O5: 1.212
- C4-N6: 1.364
- N6-C7: 1.381
- C7:C8: 1.355
- C8:O9: 1.343
- O9:N10: 1.398
- N10:N11: 1.264
- N3-C12: 1.458
- C12-C13: 1.521
- C13-N14: 1.455
- N14-C15: 1.452
- C15-C16: 1.514
- C16-F17: 1.381
- C16-C18: 1.531
- C18-F19: 1.401
- C18-O20: 1.363
- O20-C21: 1.425
- N11:C7: 1.370
- C18-C12: 1.526

angle: value (degrees)
- C1-C2-N3: 177.2
- C2-N3-C4: 120.7
- C2-N3-C12: 120.9
- C4-N3-C12: 118.3
- N3-C4-O5: 122.7
- N3-C4-N6: 114.1
- O5-C4-N6: 123.2
- C4-N6-C7: 121.6
- N6-C7-C8: 133.2
- N6-C7-N11: 119.3
- C8-C7-N11: 107.5
- C7-C8-O9: 107.0
- C8-O9-N10: 107.2
- O9-N10-N11: 108.5